## Conformers (calculated, gas phase, atoms numbered as in the SMILES, hydrogens last, machine-learned potential, ±0.1 kcal/mol)

### COC[C@@](C)([C@@H]1CC[C@H](OC)[C@]2(Br)CCCC[C@H]12)C(C)(C)C

conformer: shape, relative energy (kcal/mol)
1: C1-O2-C3-C4 -179°; O2-C3-C4-C5 -66°; C3-C4-C6-C7 27°; C8-C9-O10-C11 86°; C3-C4-C19-C20 -74°; C4 on C6 equatorial; O10 on C9 axial; Br13 on C12 axial; C14 on C12 equatorial; C17 on C18 axial; C9 on C12 axial; Br13 on C12 equatorial; C6 on C18 equatorial, 0.00
2: C1-O2-C3-C4 179°; O2-C3-C4-C5 -173°; C3-C4-C6-C7 -56°; C8-C9-O10-C11 85°; C3-C4-C19-C20 39°; C4 on C6 equatorial; O10 on C9 axial; Br13 on C12 axial; C14 on C12 equatorial; C17 on C18 axial; C9 on C12 axial; Br13 on C12 equatorial; C6 on C18 equatorial, 1.12
3: C1-O2-C3-C4 179°; O2-C3-C4-C5 -30°; C3-C4-C6-C7 -61°; C8-C9-O10-C11 85°; C3-C4-C19-C20 167°; C4 on C6 equatorial; O10 on C9 axial; Br13 on C12 axial; C14 on C12 equatorial; C17 on C18 axial; C9 on C12 axial; Br13 on C12 equatorial; C6 on C18 equatorial, 4.32
4: C1-O2-C3-C4 179°; O2-C3-C4-C5 57°; C3-C4-C6-C7 43°; C8-C9-O10-C11 86°; C3-C4-C19-C20 -33°, 6.39
5: C1-O2-C3-C4 -179°; O2-C3-C4-C5 -165°; C3-C4-C6-C7 73°; C8-C9-O10-C11 82°; C3-C4-C19-C20 -47°, 7.50

### C#CC/C=C\[C@@H](O)c1ccc(OC)cc1

1: C2-C3-C4-C5 107°; C4-C5-C6-O7 129°; C5-C6-O7-H22 -54°; C5-C6-C8-C9 61°; C10-C11-O12-C13 179°, 0.00
2: C2-C3-C4-C5 101°; C4-C5-C6-O7 131°; C5-C6-O7-H22 172°; C5-C6-C8-C9 90°; C10-C11-O12-C13 -179°, 0.21
3: C2-C3-C4-C5 106°; C4-C5-C6-O7 129°; C5-C6-O7-H22 -51°; C5-C6-C8-C9 72°; C10-C11-O12-C13 0°, 0.22
4: C2-C3-C4-C5 99°; C4-C5-C6-O7 130°; C5-C6-O7-H22 170°; C5-C6-C8-C9 95°; C10-C11-O12-C13 -1°, 0.23
5: C2-C3-C4-C5 -124°; C4-C5-C6-O7 115°; C5-C6-O7-H22 -48°; C5-C6-C8-C9 -93°; C10-C11-O12-C13 180°, 0.49

### CS[C@@H](C)N

1: C1-S2-C3-C4 175°; S2-C3-N5-H13 63°, 0.00
2: C1-S2-C3-C4 68°; S2-C3-N5-H13 -65°, 0.57
3: C1-S2-C3-C4 -61°; S2-C3-N5-H13 47°, 0.74
4: C1-S2-C3-C4 -61°; S2-C3-N5-H13 180°, 1.09
5: C1-S2-C3-C4 78°; S2-C3-N5-H13 67°, 2.45

### CC(=O)Nc1ccc(OS(C)(=O)=O)cc1

1: C1-C2-N4-C5 175°; C2-N4-C5-C6 4°; C7-C8-O9-S10 -111°; C8-O9-S10-C11 71°, 0.00
2: C1-C2-N4-C5 -177°; C2-N4-C5-C6 -4°; C7-C8-O9-S10 70°; C8-O9-S10-C11 69°, 0.67
3: C1-C2-N4-C5 -177°; C2-N4-C5-C6 -4°; C7-C8-O9-S10 -97°; C8-O9-S10-C11 178°, 0.74
4: C1-C2-N4-C5 -177°; C2-N4-C5-C6 1°; C7-C8-O9-S10 97°; C8-O9-S10-C11 -179°, 0.75

### C=CN1C[C@@H]1[C@@H]1CO1

1: C1-C2-N3-C4 40°; C4-C5-C6-C7 172°, 0.00
2: C1-C2-N3-C4 152°; C4-C5-C6-C7 176°, 2.07
3: C1-C2-N3-C4 -161°; C4-C5-C6-C7 63°, 3.28
4: C1-C2-N3-C4 -42°; C4-C5-C6-C7 -47°, 3.63

### C=CN1C[C@@H]1[C@H]1CO1

1: C1-C2-N3-C4 124°; C4-C5-C6-C7 124°, 0.00
2: C1-C2-N3-C4 149°; C4-C5-C6-C7 12°, 1.31
3: C1-C2-N3-C4 -169°; C4-C5-C6-C7 -110°, 3.11
4: C1-C2-N3-C4 -170°; C4-C5-C6-C7 22°, 3.73